Vibrations, calculated (isolated molecules, harmonic)

CC(C)C[C@H](OC(F)(F)F)C(=O)O, C7H11F3O3

Vibrational wavenumbers, cm⁻¹: 32, 48, 55, 67, 92, 119, 171, 219, 233, 246, 274, 299, 361, 396, 424, 451, 472, 518, 600, 621, 631, 665, 694, 750, 827, 855, 912, 927, 936, 977, 986, 1034, 1122, 1155, 1174, 1191, 1205, 1208, 1262, 1278, 1301, 1322, 1352, 1382, 1396, 1408, 1410, 1417, 1428, 1480, 1496, 1503, 1513, 1522, 1820, 3029, 3030, 3036, 3051, 3086, 3102, 3108, 3111, 3116, 3120, 3767
Zero-point energy: 116.9 kcal/mol
Entropy at 298.15 K (vibrations below 60 cm^-1 counted as 60): 492.1 J/(mol K)
Rotational constants (GHz): 0.914, 0.606, 0.442

CC(C)C[C@H](Oc1ccccc1)C(=O)O, C12H16O3

Vibrational wavenumbers, cm⁻¹: 28, 42, 49, 55, 80, 115, 150, 202, 225, 239, 259, 293, 306, 344, 391, 419, 424, 461, 516, 566, 592, 624, 624, 651, 703, 751, 765, 800, 835, 848, 895, 903, 909, 934, 976, 980, 984, 998, 1014, 1032, 1050, 1105, 1125, 1157, 1171, 1184, 1199, 1202, 1207, 1269, 1280, 1301, 1332, 1352, 1362, 1373, 1384, 1404, 1405, 1410, 1425, 1479, 1492, 1495, 1502, 1512, 1520, 1534, 1638, 1653, 1811, 3026, 3028, 3033, 3053, 3066, 3089, 3099, 3106, 3112, 3114, 3185, 3192, 3205, 3210, 3215, 3766
Zero-point energy: 164.1 kcal/mol
Entropy at 298.15 K (vibrations below 60 cm^-1 counted as 60): 514.9 J/(mol K)
Rotational constants (GHz): 0.883, 0.377, 0.309

CC(C)CCC(=O)O, C6H12O2

Vibrational wavenumbers, cm⁻¹: 32, 39, 102, 205, 238, 266, 289, 343, 392, 417, 526, 534, 629, 665, 790, 811, 918, 927, 933, 974, 1002, 1059, 1129, 1151, 1188, 1203, 1238, 1281, 1321, 1348, 1377, 1402, 1409, 1424, 1429, 1470, 1483, 1496, 1503, 1512, 1520, 1817, 3025, 3026, 3028, 3043, 3054, 3084, 3096, 3103, 3108, 3113, 3116, 3768
Zero-point energy: 110.6 kcal/mol
Entropy at 298.15 K (vibrations below 60 cm^-1 counted as 60): 396.7 J/(mol K)
Rotational constants (GHz): 3.689, 1.097, 1.013

C[C@H](CC#N)C(=O)O, C5H7NO2

Vibrational wavenumbers, cm⁻¹: 45, 73, 132, 223, 234, 294, 335, 369, 434, 546, 601, 637, 757, 831, 890, 916, 972, 1082, 1114, 1138, 1178, 1261, 1290, 1338, 1360, 1415, 1432, 1474, 1510, 1515, 1814, 2299, 3047, 3071, 3080, 3126, 3129, 3148, 3770
Zero-point energy: 74.2 kcal/mol
Entropy at 298.15 K (vibrations below 60 cm^-1 counted as 60): 380.9 J/(mol K)
Rotational constants (GHz): 4.621, 1.155, 1.011

C[C@H](CC(=O)O)C(=O)O, C5H8O4

Vibrational wavenumbers, cm⁻¹: 32, 64, 83, 149, 227, 246, 286, 338, 384, 509, 542, 595, 618, 648, 664, 761, 807, 886, 930, 976, 1078, 1101, 1154, 1167, 1192, 1250, 1294, 1316, 1351, 1408, 1428, 1444, 1459, 1507, 1516, 1814, 1818, 3044, 3063, 3090, 3117, 3124, 3138, 3771, 3774
Zero-point energy: 84.6 kcal/mol
Entropy at 298.15 K (vibrations below 60 cm^-1 counted as 60): 403.6 J/(mol K)
Rotational constants (GHz): 2.598, 1.133, 0.962

C[C@H](CCl)C(=O)O, C4H7ClO2

Vibrational wavenumbers, cm⁻¹: 44, 96, 174, 217, 251, 309, 340, 482, 595, 622, 756, 782, 827, 887, 942, 1076, 1093, 1141, 1171, 1250, 1278, 1322, 1360, 1405, 1424, 1491, 1511, 1514, 1809, 3048, 3070, 3105, 3130, 3150, 3169, 3768
Zero-point energy: 69.5 kcal/mol
Entropy at 298.15 K (vibrations below 60 cm^-1 counted as 60): 370.1 J/(mol K)
Rotational constants (GHz): 4.569, 1.129, 0.993